## Computed geometry and vibrations (isolated molecules, Å, at the energy minimum)

### C=C[C@@H]1C[C@@H](C#N)[C@]23CCCC[C@@]2(N(C)C)[C@@H](Br)C[C@H]13, C17H25BrN2

45
C17H25BrN2
C 4.5077 -0.0093 -1.4082
C 3.3211 0.3310 -1.9095
C 2.1604 0.8468 -1.1216
C 2.3216 0.9080 0.3875
C 0.8920 1.2080 0.8764
C 0.7042 2.6518 1.0117
N 0.5742 3.7964 1.1258
C -0.0871 0.5535 -0.1718
C -1.0491 1.5797 -0.7931
C -2.1176 0.9546 -1.6769
C -2.9142 -0.0700 -0.8894
C -1.9957 -1.1771 -0.3831
C -0.7768 -0.7332 0.4550
N -1.0498 -0.5410 1.8929
C -2.0518 0.4634 2.2163
C -1.3355 -1.7439 2.6605
C 0.3673 -1.7631 0.2877
Br -0.1219 -3.6654 0.3147
C 1.0381 -1.4763 -1.0476
C 0.8691 0.0276 -1.2873
H 4.7255 0.0725 -0.3519
H 5.2995 -0.3709 -2.0476
H 3.1584 0.2381 -2.9789
H 1.9396 1.8616 -1.4760
H 3.0403 1.6529 0.7234
H 2.6406 -0.0636 0.7702
H 0.6950 0.7693 1.8543
H -0.4470 2.2862 -1.3707
H -1.5389 2.1778 -0.0253
H -2.7683 1.7400 -2.0626
H -1.6625 0.4693 -2.5450
H -3.4291 0.4265 -0.0675
H -3.6857 -0.5189 -1.5170
H -1.6273 -1.7213 -1.2573
H -2.5570 -1.9099 0.1988
H -3.0767 0.1444 1.9882
H -1.8548 1.3962 1.6983
H -1.9989 0.6626 3.2861
H -2.2222 -2.2906 2.3127
H -1.5162 -1.4392 3.6903
H -0.4930 -2.4267 2.6578
H 1.0569 -1.6608 1.1232
H 2.0806 -1.7927 -1.0356
H 0.5419 -2.0439 -1.8327
H 0.4431 0.1994 -2.2750

Vibrational wavenumbers, cm⁻¹: 36, 63, 69, 78, 102, 138, 151, 157, 166, 180, 205, 213, 222, 255, 264, 280, 293, 314, 323, 359, 372, 375, 406, 415, 452, 480, 498, 513, 527, 550, 581, 617, 637, 648, 694, 724, 788, 800, 812, 840, 878, 888, 895, 929, 940, 952, 960, 981, 987, 1009, 1022, 1027, 1035, 1048, 1059, 1064, 1074, 1075, 1085, 1118, 1122, 1135, 1154, 1164, 1169, 1183, 1195, 1212, 1224, 1224, 1247, 1262, 1271, 1285, 1298, 1300, 1310, 1313, 1323, 1330, 1335, 1349, 1364, 1370, 1377, 1388, 1393, 1398, 1407, 1448, 1460, 1471, 1482, 1489, 1496, 1498, 1500, 1508, 1509, 1511, 1517, 1532, 1692, 2281, 2972, 2979, 2996, 3025, 3031, 3036, 3049, 3050, 3065, 3076, 3078, 3080, 3080, 3082, 3087, 3094, 3098, 3104, 3114, 3118, 3137, 3152, 3154, 3163, 3240
Zero-point energy: 1036 kJ/mol
Entropy at 298.15 K (vibrations below 60 cm^-1 counted as 60): 589.4 J/(mol K)
Rotational constants (GHz): 0.352, 0.258, 0.196

### C=C[C@@H]1C[C@@H](C(=O)C(=O)O[C@@H](CO)OC)[C@@H]2CC[C@]12C, C15H22O5

42
C15H22O5
C 1.0027 2.3209 -4.3367
C 1.4505 2.2058 -3.0867
C 0.8864 1.3106 -2.0304
C -0.3628 0.5151 -2.4108
C -0.9132 0.0287 -1.0713
C -0.2114 -1.2094 -0.5830
O 0.7064 -1.7686 -1.1327
C -0.7776 -1.8015 0.7192
O -1.9467 -1.7467 1.0004
O 0.1809 -2.3936 1.4309
C -0.2165 -3.2471 2.5378
C 0.6947 -4.4507 2.4421
O 0.5855 -5.0738 1.1843
O 0.0074 -2.6248 3.7401
C -0.9398 -1.6147 4.0593
C -0.6440 1.1877 -0.0933
C -1.6253 2.3744 -0.2196
C -0.5437 3.1967 -0.9585
C 0.4853 2.0539 -0.7424
C 1.6540 2.4120 0.1478
H 0.1659 1.7404 -4.7003
H 1.4749 2.9959 -5.0358
H 2.3043 2.8053 -2.7864
H 1.6641 0.5914 -1.7480
H -0.1463 -0.3044 -3.0937
H -1.0981 1.1695 -2.8835
H -1.9798 -0.2041 -1.0931
H -1.2672 -3.5003 2.3875
H 0.3939 -5.1773 3.1921
H 1.7149 -4.1254 2.6576
H 0.9087 -4.4533 0.5251
H -1.9567 -2.0048 4.0014
H -0.8471 -0.7640 3.3837
H -0.7214 -1.2973 5.0733
H -0.4644 0.8504 0.9296
H -2.5253 2.1575 -0.7942
H -1.9211 2.7943 0.7390
H -0.7638 3.3975 -2.0061
H -0.2722 4.1349 -0.4776
H 2.3270 3.1115 -0.3511
H 1.3105 2.8856 1.0686
H 2.2265 1.5219 0.4156

Vibrational wavenumbers, cm⁻¹: 16, 19, 29, 56, 64, 71, 93, 96, 120, 136, 150, 165, 187, 198, 208, 240, 248, 277, 302, 309, 331, 339, 354, 422, 427, 441, 457, 501, 512, 542, 564, 589, 617, 651, 709, 745, 753, 804, 828, 834, 864, 866, 901, 932, 936, 962, 979, 987, 1010, 1014, 1016, 1026, 1028, 1031, 1058, 1082, 1111, 1113, 1120, 1128, 1157, 1173, 1180, 1186, 1202, 1225, 1231, 1238, 1248, 1260, 1266, 1282, 1286, 1295, 1313, 1329, 1334, 1353, 1357, 1384, 1395, 1405, 1408, 1414, 1446, 1459, 1481, 1489, 1491, 1497, 1501, 1503, 1506, 1507, 1512, 1690, 1772, 1784, 3011, 3020, 3032, 3047, 3049, 3050, 3060, 3066, 3067, 3079, 3096, 3097, 3103, 3110, 3116, 3128, 3134, 3137, 3152, 3159, 3238, 3814
Zero-point energy: 932 kJ/mol
Entropy at 298.15 K (vibrations below 60 cm^-1 counted as 60): 629.8 J/(mol K)
Rotational constants (GHz): 0.654, 0.181, 0.163

### C=C[C@@H]1C[C@@H](C(=O)C(=O)O[C@H](CO)OC)[C@H]2CC[C@@]12C, C15H22O5

42
C15H22O5
C -2.2162 -3.2463 3.3166
C -2.6148 -2.6058 2.2179
C -1.7392 -1.7195 1.3969
C -2.2963 -0.3051 1.1880
C -1.4372 0.2891 0.0663
C -0.2881 1.1117 0.5830
O -0.0290 1.3152 1.7417
C 0.5996 1.7060 -0.5287
O 0.2267 1.7882 -1.6713
O 1.7817 2.1026 -0.0560
C 2.7267 2.6428 -1.0034
C 4.0839 2.1340 -0.5769
O 5.0840 2.6006 -1.4520
O 2.7608 4.0206 -0.9266
C 1.6464 4.6711 -1.5230
C -0.9078 -0.9361 -0.7209
C 0.5265 -1.4827 -0.4615
C -0.0863 -2.8800 -0.2028
C -1.4700 -2.2138 -0.0453
C -2.6513 -2.8941 -0.7020
H -2.8898 -3.8777 3.8777
H -1.2027 -3.1485 3.6835
H -3.6415 -2.7196 1.8842
H -0.7753 -1.6267 1.9073
H -3.3351 -0.3653 0.8573
H -2.2639 0.2907 2.0980
H -2.0090 0.9350 -0.6011
H 2.4462 2.3069 -2.0028
H 4.2590 2.4476 0.4551
H 4.0934 1.0477 -0.6207
H 5.0268 3.5594 -1.4528
H 1.8750 5.7318 -1.5298
H 1.4908 4.3152 -2.5420
H 0.7404 4.5009 -0.9418
H -1.1186 -0.8654 -1.7859
H 1.2299 -1.3983 -1.2866
H 0.9893 -1.0671 0.4342
H -0.0447 -3.5074 -1.0926
H 0.2868 -3.4467 0.6494
H -2.4392 -3.0731 -1.7563
H -3.5540 -2.2828 -0.6425
H -2.8638 -3.8552 -0.2320

Vibrational wavenumbers, cm⁻¹: 11, 22, 35, 57, 70, 76, 90, 103, 106, 123, 151, 190, 198, 212, 230, 247, 250, 265, 289, 306, 316, 358, 377, 398, 410, 452, 459, 491, 521, 541, 550, 608, 609, 670, 686, 720, 748, 796, 820, 842, 862, 878, 912, 927, 938, 954, 963, 971, 989, 995, 1009, 1026, 1036, 1061, 1084, 1105, 1110, 1121, 1126, 1148, 1156, 1173, 1179, 1187, 1188, 1214, 1220, 1243, 1252, 1265, 1273, 1277, 1295, 1311, 1318, 1325, 1334, 1345, 1354, 1363, 1376, 1395, 1413, 1418, 1452, 1469, 1484, 1487, 1490, 1499, 1500, 1504, 1505, 1508, 1516, 1691, 1777, 1785, 3023, 3025, 3034, 3043, 3049, 3056, 3060, 3074, 3080, 3097, 3099, 3105, 3107, 3109, 3119, 3125, 3129, 3138, 3146, 3158, 3235, 3827
Zero-point energy: 933 kJ/mol
Entropy at 298.15 K (vibrations below 60 cm^-1 counted as 60): 628.0 J/(mol K)
Rotational constants (GHz): 0.756, 0.157, 0.153

### C=C[C@@H]1C[C@@H](C(=O)C(=O)O[C@H](CO)OC)[C@H]2CC[C@]12C, C15H22O5

42
C15H22O5
C -0.3674 -1.9110 -4.4304
C -1.3143 -1.1563 -3.8723
C -1.1246 -0.0049 -2.9331
C 0.3474 0.5349 -2.7994
C 0.9889 -0.0363 -1.4920
C 1.3055 1.0048 -0.4544
O 1.3352 2.1999 -0.6185
C 1.6841 0.4171 0.9085
O 2.4417 -0.5125 1.0318
O 1.0800 1.0661 1.8999
C 1.3762 0.6061 3.2391
C 0.5648 -0.6264 3.5711
O -0.8193 -0.3771 3.4828
O 0.9855 1.6079 4.0997
C 1.7475 2.8019 3.9664
C -0.0934 -1.0318 -1.0778
C -0.7971 -1.6944 0.1328
C -2.0841 -1.5985 -0.7609
C -1.4059 -0.3819 -1.4633
C -1.7673 0.8865 -0.6903
H 0.6867 -1.7293 -4.2700
H -0.6277 -2.7383 -5.0751
H -2.3510 -1.4028 -4.0799
H -1.7779 0.8065 -3.2625
H 0.3393 1.6222 -2.7396
H 0.9406 0.2715 -3.6720
H 1.9378 -0.5446 -1.6820
H 2.4500 0.4071 3.2930
H 0.8557 -0.9515 4.5740
H 0.8017 -1.4176 2.8641
H -0.9954 0.4189 3.9919
H 2.8112 2.5878 4.0926
H 1.4159 3.4704 4.7535
H 1.5804 3.2608 2.9935
H 0.0268 -1.8602 -1.7818
H -0.8833 -1.0721 1.0201
H -0.4512 -2.6859 0.4137
H -3.0306 -1.4082 -0.2590
H -2.1691 -2.4673 -1.4125
H -2.8179 1.1152 -0.8780
H -1.6424 0.7758 0.3870
H -1.1833 1.7478 -1.0104

Vibrational wavenumbers, cm⁻¹: 27, 31, 48, 69, 84, 92, 98, 106, 129, 136, 166, 193, 195, 206, 243, 246, 269, 275, 314, 335, 351, 359, 366, 392, 409, 434, 443, 500, 516, 554, 572, 622, 648, 708, 710, 735, 797, 815, 831, 846, 858, 892, 893, 908, 919, 932, 935, 951, 970, 979, 1015, 1027, 1043, 1050, 1068, 1074, 1088, 1116, 1118, 1136, 1151, 1174, 1183, 1191, 1196, 1205, 1210, 1221, 1232, 1246, 1261, 1270, 1298, 1314, 1320, 1331, 1335, 1350, 1370, 1377, 1394, 1405, 1419, 1447, 1451, 1456, 1485, 1487, 1500, 1503, 1508, 1512, 1513, 1523, 1526, 1688, 1771, 1781, 3027, 3028, 3030, 3034, 3040, 3050, 3050, 3063, 3080, 3084, 3102, 3110, 3124, 3126, 3128, 3131, 3136, 3149, 3149, 3163, 3233, 3818
Zero-point energy: 935 kJ/mol
Entropy at 298.15 K (vibrations below 60 cm^-1 counted as 60): 614.9 J/(mol K)
Rotational constants (GHz): 0.693, 0.209, 0.190